Conformers, computed (isolated molecules, atoms numbered as in the SMILES, hydrogens last, machine-learned potential, ±0.004 eV)

CC(=O)N[C@@H]1CNC[C@H]2OCCC[C@@H]12:

{"conformer": "1", "shape": "C1-C2-N4-C5 175°; C2-N4-C5-C6 -81°; N4 on C5 equatorial; O10 on C9 axial; C13 on C14 equatorial; C8 on C9 equatorial; C5 on C14 axial", "energy_above_the_lowest_ev": 0.000}
{"conformer": "2", "shape": "C1-C2-N4-C5 -180°; C2-N4-C5-C6 66°; N4 on C5 equatorial; O10 on C9 axial; C13 on C14 equatorial; C8 on C9 equatorial; C5 on C14 axial", "energy_above_the_lowest_ev": 0.026}
{"conformer": "3", "shape": "C1-C2-N4-C5 176°; C2-N4-C5-C6 -85°", "energy_above_the_lowest_ev": 0.144}
{"conformer": "4", "shape": "C1-C2-N4-C5 -179°; C2-N4-C5-C6 65°", "energy_above_the_lowest_ev": 0.184}
{"conformer": "5", "shape": "C1-C2-N4-C5 7°; C2-N4-C5-C6 72°; N4 on C5 equatorial; O10 on C9 axial; C13 on C14 equatorial; C8 on C9 equatorial; C5 on C14 axial", "energy_above_the_lowest_ev": 0.217}

CC(=O)N[C@@H]1CNC[C@H]2OCCC[C@H]12:

{"conformer": "1", "shape": "C1-C2-N4-C5 175°; C2-N4-C5-C6 -140°; N4 on C5 axial; O10 on C9 equatorial; C13 on C14 equatorial; C8 on C9 equatorial; C5 on C14 equatorial", "energy_above_the_lowest_ev": 0.000}
{"conformer": "2", "shape": "C1-C2-N4-C5 -179°; C2-N4-C5-C6 -80°; N4 on C5 axial; O10 on C9 equatorial; C13 on C14 equatorial; C8 on C9 equatorial; C5 on C14 equatorial", "energy_above_the_lowest_ev": 0.143}
{"conformer": "3", "shape": "C1-C2-N4-C5 -179°; C2-N4-C5-C6 -139°; N4 on C5 axial; O10 on C9 equatorial; C13 on C14 equatorial; C8 on C9 equatorial; C5 on C14 equatorial", "energy_above_the_lowest_ev": 0.151}
{"conformer": "4", "shape": "C1-C2-N4-C5 1°; C2-N4-C5-C6 -136°; N4 on C5 axial; O10 on C9 equatorial; C13 on C14 equatorial; C8 on C9 equatorial; C5 on C14 equatorial", "energy_above_the_lowest_ev": 0.160}

O=S(=O)(Nc1ncno1)c1nc(CCO)no1:

{"conformer": "1", "shape": "O1-S2-N4-C5 161°; S2-N4-C5-N6 24°; O1-S2-C10-N11 -84°; N11-C12-C13-C14 -90°; C12-C13-C14-O15 52°", "energy_above_the_lowest_ev": 0.000}
{"conformer": "2", "shape": "O1-S2-N4-C5 -52°; S2-N4-C5-N6 -165°; O1-S2-C10-N11 121°; N11-C12-C13-C14 59°; C12-C13-C14-O15 56°", "energy_above_the_lowest_ev": 0.017}
{"conformer": "3", "shape": "O1-S2-N4-C5 175°; S2-N4-C5-N6 -169°; O1-S2-C10-N11 -101°; N11-C12-C13-C14 78°; C12-C13-C14-O15 70°", "energy_above_the_lowest_ev": 0.029}
{"conformer": "4", "shape": "O1-S2-N4-C5 53°; S2-N4-C5-N6 164°; O1-S2-C10-N11 -124°; N11-C12-C13-C14 -61°; C12-C13-C14-O15 177°", "energy_above_the_lowest_ev": 0.036}
{"conformer": "5", "shape": "O1-S2-N4-C5 -164°; S2-N4-C5-N6 151°; O1-S2-C10-N11 81°; N11-C12-C13-C14 77°; C12-C13-C14-O15 -52°", "energy_above_the_lowest_ev": 0.040}

COCc1cc(C(N)=O)cc(C(N)=O)c1NN:

{"conformer": "1", "shape": "C1-O2-C3-C4 179°; O2-C3-C4-C5 -17°; C5-C6-C7-N8 12°; C6-C7-N8-H24 172°; C10-C11-C12-N13 -18°; hydrogen bond N16-H···O14 1.83 Å", "energy_above_the_lowest_ev": 0.000}
{"conformer": "2", "shape": "C1-O2-C3-C4 76°; O2-C3-C4-C5 23°; C5-C6-C7-N8 13°; C6-C7-N8-H24 173°; C10-C11-C12-N13 -21°; hydrogen bond N16-H···O14 1.84 Å", "energy_above_the_lowest_ev": 0.004}
{"conformer": "3", "shape": "C1-O2-C3-C4 -77°; O2-C3-C4-C5 -21°; C5-C6-C7-N8 -9°; C6-C7-N8-H24 -172°; C10-C11-C12-N13 -17°; hydrogen bond N16-H···O14 1.84 Å", "energy_above_the_lowest_ev": 0.007}
{"conformer": "4", "shape": "C1-O2-C3-C4 180°; O2-C3-C4-C5 16°; C5-C6-C7-N8 4°; C6-C7-N8-H24 174°; C10-C11-C12-N13 18°; hydrogen bond N16-H···O14 1.83 Å", "energy_above_the_lowest_ev": 0.012}
{"conformer": "5", "shape": "C1-O2-C3-C4 179°; O2-C3-C4-C5 106°; C5-C6-C7-N8 166°; C6-C7-N8-H24 -173°; C10-C11-C12-N13 -150°; hydrogen bond N17-H···O2 2.12 Å", "energy_above_the_lowest_ev": 0.138}